Calculated bond lengths and angles (isolated molecules, atoms numbered as in the SMILES, hydrogens last):

**C1=C[C@@H]2C(=C1)C=C[C@H]2c1ccco1**

| bond | length (Å) |
| --- | --- |
| C1=C2 | 1.353 |
| C2-C3 | 1.495 |
| C3-C4 | 1.501 |
| C4=C5 | 1.351 |
| C4-C6 | 1.452 |
| C6=C7 | 1.347 |
| C7-C8 | 1.524 |
| C8-C9 | 1.482 |
| C9:C10 | 1.358 |
| C10:C11 | 1.433 |
| C11:C12 | 1.354 |
| C12:O13 | 1.361 |
| C5-C1 | 1.468 |
| O13:C9 | 1.364 |
| C8-C3 | 1.554 |
| C1-H14 | 1.080 |
| C2-H15 | 1.079 |
| C3-H16 | 1.097 |
| C5-H17 | 1.079 |
| C6-H18 | 1.079 |
| C7-H19 | 1.081 |
| C8-H20 | 1.093 |
| C10-H21 | 1.076 |
| C11-H22 | 1.075 |
| C12-H23 | 1.074 |

| angle | value (degrees) |
| --- | --- |
| C2-C1-C5 | 110.4 |
| C1-C2-C3 | 108.3 |
| C2-C3-C4 | 103.4 |
| C2-C3-C8 | 126.3 |
| C4-C3-C8 | 102.0 |
| C3-C4-C5 | 109.9 |
| C3-C4-C6 | 107.8 |
| C5-C4-C6 | 139.4 |
| C4-C5-C1 | 107.7 |
| C4-C6-C7 | 108.5 |
| C6-C7-C8 | 111.9 |
| C7-C8-C9 | 115.2 |
| C7-C8-C3 | 101.2 |
| C9-C8-C3 | 115.0 |

**C1=C[C@@H]2C(=C1)C=C[C@@H]2c1cccs1**

| bond | length (Å) |
| --- | --- |
| C1=C2 | 1.353 |
| C2-C3 | 1.497 |
| C3-C4 | 1.502 |
| C4=C5 | 1.351 |
| C4-C6 | 1.452 |
| C6=C7 | 1.348 |
| C7-C8 | 1.522 |
| C8-C9 | 1.501 |
| C9:C10 | 1.368 |
| C10:C11 | 1.422 |
| C11:C12 | 1.365 |
| C12:S13 | 1.713 |
| C5-C1 | 1.468 |
| S13:C9 | 1.722 |
| C8-C3 | 1.555 |
| C1-H14 | 1.080 |
| C2-H15 | 1.079 |
| C3-H16 | 1.097 |
| C5-H17 | 1.079 |
| C6-H18 | 1.079 |
| C7-H19 | 1.081 |
| C8-H20 | 1.091 |
| C10-H21 | 1.080 |
| C11-H22 | 1.079 |
| C12-H23 | 1.077 |

| angle | value (degrees) |
| --- | --- |
| C2-C1-C5 | 110.4 |
| C1-C2-C3 | 108.3 |
| C2-C3-C4 | 103.2 |
| C2-C3-C8 | 126.7 |
| C4-C3-C8 | 102.6 |
| C3-C4-C5 | 110.0 |
| C3-C4-C6 | 107.8 |
| C5-C4-C6 | 139.4 |
| C4-C5-C1 | 107.6 |
| C4-C6-C7 | 108.7 |
| C6-C7-C8 | 112.1 |
| C7-C8-C9 | 112.2 |
| C7-C8-C3 | 101.1 |
| C9-C8-C3 | 112.9 |

**C1=C[C@@H]2C(=C1)C=C[C@H]2c1cccs1**

| bond | length (Å) |
| --- | --- |
| C1=C2 | 1.353 |
| C2-C3 | 1.495 |
| C3-C4 | 1.501 |
| C4=C5 | 1.351 |
| C4-C6 | 1.451 |
| C6=C7 | 1.347 |
| C7-C8 | 1.522 |
| C8-C9 | 1.494 |
| C9:C10 | 1.368 |
| C10:C11 | 1.423 |
| C11:C12 | 1.364 |
| C12:S13 | 1.714 |
| C5-C1 | 1.468 |
| S13:C9 | 1.723 |
| C8-C3 | 1.555 |
| C1-H14 | 1.080 |
| C2-H15 | 1.079 |
| C3-H16 | 1.098 |
| C5-H17 | 1.079 |
| C6-H18 | 1.079 |
| C7-H19 | 1.081 |
| C8-H20 | 1.094 |
| C10-H21 | 1.080 |
| C11-H22 | 1.079 |
| C12-H23 | 1.077 |

| angle | value (degrees) |
| --- | --- |
| C2-C1-C5 | 110.5 |
| C1-C2-C3 | 108.2 |
| C2-C3-C4 | 103.3 |
| C2-C3-C8 | 126.6 |
| C4-C3-C8 | 102.4 |
| C3-C4-C5 | 110.0 |
| C3-C4-C6 | 107.8 |
| C5-C4-C6 | 139.4 |
| C4-C5-C1 | 107.6 |
| C4-C6-C7 | 108.5 |
| C6-C7-C8 | 112.1 |
| C7-C8-C9 | 115.4 |
| C7-C8-C3 | 101.1 |
| C9-C8-C3 | 115.2 |

**C=CC[C@@H]1C=CC2=CC=C[C@@H]21**

| bond | length (Å) |
| --- | --- |
| C1=C2 | 1.332 |
| C2-C3 | 1.495 |
| C3-C4 | 1.536 |
| C4-C5 | 1.518 |
| C5=C6 | 1.348 |
| C6-C7 | 1.452 |
| C7=C8 | 1.352 |
| C8-C9 | 1.467 |
| C9=C10 | 1.353 |
| C10-C11 | 1.497 |
| C11-C4 | 1.550 |
| C11-C7 | 1.503 |
| C1-H12 | 1.082 |
| C1-H13 | 1.080 |
| C2-H14 | 1.086 |
| C3-H15 | 1.093 |
| C3-H16 | 1.092 |
| C4-H17 | 1.092 |
| C5-H18 | 1.081 |
| C6-H19 | 1.079 |
| C8-H20 | 1.079 |
| C9-H21 | 1.080 |
| C10-H22 | 1.079 |
| C11-H23 | 1.097 |

| angle | value (degrees) |
| --- | --- |
| C1-C2-C3 | 124.6 |
| C2-C3-C4 | 112.6 |
| C3-C4-C5 | 111.0 |
| C3-C4-C11 | 111.3 |
| C5-C4-C11 | 101.2 |
| C4-C5-C6 | 111.9 |
| C5-C6-C7 | 108.4 |
| C6-C7-C8 | 139.4 |
| C6-C7-C11 | 107.7 |
| C8-C7-C11 | 110.1 |
| C7-C8-C9 | 107.6 |
| C8-C9-C10 | 110.4 |
| C9-C10-C11 | 108.4 |
| C10-C11-C4 | 126.6 |

**C=CC[C@@H]1C=CC2=CC=C[C@H]21**

| bond | length (Å) |
| --- | --- |
| C1=C2 | 1.332 |
| C2-C3 | 1.496 |
| C3-C4 | 1.527 |
| C4-C5 | 1.519 |
| C5=C6 | 1.347 |
| C6-C7 | 1.452 |
| C7=C8 | 1.351 |
| C8-C9 | 1.468 |
| C9=C10 | 1.353 |
| C10-C11 | 1.497 |
| C11-C4 | 1.548 |
| C11-C7 | 1.502 |
| C1-H12 | 1.082 |
| C1-H13 | 1.080 |
| C2-H14 | 1.086 |
| C3-H15 | 1.094 |
| C3-H16 | 1.093 |
| C4-H17 | 1.095 |
| C5-H18 | 1.082 |
| C6-H19 | 1.079 |
| C8-H20 | 1.079 |
| C9-H21 | 1.080 |
| C10-H22 | 1.079 |
| C11-H23 | 1.100 |

| angle | value (degrees) |
| --- | --- |
| C1-C2-C3 | 124.5 |
| C2-C3-C4 | 112.0 |
| C3-C4-C5 | 114.0 |
| C3-C4-C11 | 114.5 |
| C5-C4-C11 | 101.4 |
| C4-C5-C6 | 112.4 |
| C5-C6-C7 | 108.4 |
| C6-C7-C8 | 139.2 |
| C6-C7-C11 | 107.9 |
| C8-C7-C11 | 110.1 |
| C7-C8-C9 | 107.6 |
| C8-C9-C10 | 110.4 |
| C9-C10-C11 | 108.3 |
| C10-C11-C4 | 127.6 |

**CC#C[C@@H]1C=CC2=CC=C[C@@H]21**

| bond | length (Å) |
| --- | --- |
| C1-C2 | 1.460 |
| C2#C3 | 1.207 |
| C3-C4 | 1.464 |
| C4-C5 | 1.527 |
| C5=C6 | 1.346 |
| C6-C7 | 1.451 |
| C7=C8 | 1.350 |
| C8-C9 | 1.469 |
| C9=C10 | 1.352 |
| C10-C11 | 1.496 |
| C11-C4 | 1.554 |
| C11-C7 | 1.503 |
| C1-H12 | 1.088 |
| C1-H13 | 1.088 |
| C1-H14 | 1.088 |
| C4-H15 | 1.091 |
| C5-H16 | 1.080 |
| C6-H17 | 1.079 |
| C8-H18 | 1.079 |
| C9-H19 | 1.080 |
| C10-H20 | 1.079 |
| C11-H21 | 1.097 |

| angle | value (degrees) |
| --- | --- |
| C1-C2-C3 | 179.7 |
| C2-C3-C4 | 178.5 |
| C3-C4-C5 | 110.4 |
| C3-C4-C11 | 112.4 |
| C5-C4-C11 | 101.2 |
| C4-C5-C6 | 111.9 |
| C5-C6-C7 | 108.7 |
| C6-C7-C8 | 139.3 |
| C6-C7-C11 | 107.9 |
| C8-C7-C11 | 110.0 |
| C7-C8-C9 | 107.7 |
| C8-C9-C10 | 110.5 |
| C9-C10-C11 | 108.3 |
| C10-C11-C4 | 126.8 |